Calculated positions (Å), relaxed molecules. Atoms in the order of the SMILES, hydrogens last

20
C8H8FNO2
C 0.315 1.404 -1.963
N -0.135 1.206 -0.592
C -0.964 2.159 -0.085
O -1.257 3.185 -0.655
O -1.435 1.846 1.143
C 0.087 -0.057 0.025
C 0.577 -0.143 1.326
C 0.813 -1.381 1.905
C 0.575 -2.523 1.160
F 0.812 -3.721 1.717
C 0.106 -2.468 -0.138
C -0.143 -1.221 -0.702
H -0.428 1.069 -2.687
H 0.493 2.462 -2.122
H 1.236 0.847 -2.107
H -2.007 2.585 1.377
H 0.765 0.760 1.886
H 1.186 -1.469 2.914
H -0.070 -3.380 -0.687
H -0.523 -1.160 -1.712

Bonds of each atom but hydrogen, with their lengths:
C1: N2 1.456, H13 1.090, H14 1.085, H15 1.086
N2: C1 1.456, C3 1.361, C6 1.423
C3: N2 1.361, O4 1.210, O5 1.352
O4: C3 1.210
O5: C3 1.352, H16 0.963
C6: N2 1.423, C7 1.393, C12 1.392
C7: C6 1.393, C8 1.387, H17 1.079
C8: C7 1.387, C9 1.384, H18 1.079
C9: C8 1.384, F10 1.342, C11 1.381
F10: C9 1.342
C11: C9 1.381, C12 1.391, H19 1.079
C12: C6 1.392, C11 1.391, H20 1.081

Double bond: C3=O4
Aromatic bonds: C6:C7, C6:C12, C7:C8, C8:C9, C9:C11, C11:C12

SMILES: CN(C(=O)O)c1ccc(F)cc1


24
C8H11NO3Si
C -3.436 1.137 1.115
C -2.240 0.546 0.427
C -1.373 1.356 -0.309
C -0.252 0.822 -0.930
C 0.041 -0.546 -0.841
Si 1.540 -1.292 -1.631
O 2.770 -1.431 -0.513
C 2.876 -0.714 0.638
N 3.150 0.759 0.368
O 2.918 1.182 -0.750
O 3.544 1.409 1.318
C -0.837 -1.353 -0.108
C -1.957 -0.816 0.518
H -4.126 0.362 1.438
H -3.969 1.819 0.454
H -3.132 1.706 1.995
H -1.581 2.415 -0.397
H 0.406 1.476 -1.488
H 1.260 -2.685 -2.018
H 1.990 -0.521 -2.797
H 1.963 -0.695 1.237
H 3.722 -1.047 1.231
H -0.653 -2.419 -0.031
H -2.623 -1.462 1.076

Bonds of each atom but hydrogen, with their lengths:
C1: C2 1.501, H14 1.087, H15 1.089, H16 1.091
C2: C1 1.501, C3 1.396, C13 1.394
C3: C2 1.396, C4 1.388, H17 1.083
C4: C3 1.388, C5 1.402, H18 1.083
C5: C4 1.402, Si6 1.851, C12 1.400
Si6: C5 1.851, O7 1.668, H19 1.473, H20 1.469
O7: Si6 1.668, C8 1.360
C8: O7 1.360, N9 1.522, H21 1.092, H22 1.085
N9: C8 1.522, O10 1.218, O11 1.217
O10: N9 1.218
O11: N9 1.217
C12: C5 1.400, C13 1.391, H23 1.085
C13: C2 1.394, C12 1.391, H24 1.083

Double bond: N9=O10
Aromatic bonds: C2:C3, C2:C13, C3:C4, C4:C5, C5:C12, C12:C13

SMILES: Cc1ccc([SiH2]OC[N+](=O)[O-])cc1


27
C11H13NO2
C 0.918 2.897 -2.584
O 0.053 2.500 -1.539
C 0.434 1.251 -0.993
C -0.530 0.873 0.122
C -1.982 0.831 -0.365
O -2.517 2.116 -0.591
C -0.111 -0.448 0.715
C 0.364 -0.516 2.026
C 0.757 -1.724 2.585
C 0.675 -2.892 1.829
C 1.081 -4.146 2.396
N 1.408 -5.159 2.852
C 0.200 -2.843 0.517
C -0.186 -1.629 -0.030
H 0.889 2.179 -3.408
H 0.580 3.865 -2.936
H 1.946 2.981 -2.223
H 1.458 1.310 -0.606
H 0.418 0.485 -1.780
H -0.471 1.639 0.899
H -2.605 0.365 0.399
H -2.047 0.213 -1.269
H -1.873 2.591 -1.125
H 0.426 0.389 2.615
H 1.124 -1.767 3.600
H 0.139 -3.752 -0.064
H -0.550 -1.605 -1.047

Bonds of each atom but hydrogen, with their lengths:
C1: O2 1.413, H15 1.093, H16 1.084, H17 1.093
O2: C1 1.413, C3 1.415
C3: O2 1.415, C4 1.522, H18 1.096, H19 1.098
C4: C3 1.522, C5 1.532, C7 1.507, H20 1.093
C5: C4 1.532, O6 1.410, H21 1.090, H22 1.097
O6: C5 1.410, H23 0.962
C7: C4 1.507, C8 1.396, C14 1.398
C8: C7 1.396, C9 1.388, H24 1.082
C9: C8 1.388, C10 1.394, H25 1.080
C10: C9 1.394, C11 1.435, C13 1.396
C11: C10 1.435, N12 1.158
N12: C11 1.158
C13: C10 1.396, C14 1.386, H26 1.081
C14: C7 1.398, C13 1.386, H27 1.080

Triple bond: C11#N12
Aromatic bonds: C7:C8, C7:C14, C8:C9, C9:C10, C10:C13, C13:C14

C4 [C@@H]: H20, C5, C7 clockwise seen from C3

SMILES: COC[C@@H](CO)c1ccc(C#N)cc1


31
C10H16F3OP
C 2.504 -1.858 2.853
C 2.333 -1.367 1.631
C 1.237 -0.437 1.213
C 0.303 -1.091 0.205
C -0.700 -0.118 -0.424
C -1.807 -0.852 -1.106
C -3.102 -0.560 -0.981
P 0.200 1.087 -1.539
C -1.154 2.274 -1.871
C 0.203 0.180 -3.138
O 0.425 -0.069 2.352
C 0.602 1.169 2.818
F -0.133 1.314 3.908
F 1.873 1.437 3.127
F 0.222 2.109 1.937
H 3.313 -2.540 3.065
H 1.845 -1.587 3.665
H 3.006 -1.651 0.829
H 1.662 0.469 0.776
H -0.226 -1.896 0.720
H 0.913 -1.560 -0.573
H -1.127 0.504 0.368
H -1.513 -1.671 -1.753
H -3.437 0.243 -0.337
H -3.858 -1.122 -1.510
H -2.067 1.770 -2.194
H -1.360 2.853 -0.971
H -0.834 2.966 -2.650
H 0.690 0.808 -3.884
H 0.786 -0.737 -3.050
H -0.801 -0.065 -3.484

Bonds of each atom but hydrogen, with their lengths:
C1: C2 1.328, H16 1.079, H17 1.080
C2: C1 1.328, C3 1.497, H18 1.085
C3: C2 1.497, C4 1.522, O11 1.446, H19 1.092
C4: C3 1.522, C5 1.532, H20 1.092, H21 1.094
C5: C4 1.532, C6 1.493, P8 1.872, H22 1.094
C6: C5 1.493, C7 1.333, H23 1.084
C7: C6 1.333, H24 1.082, H25 1.080
P8: C5 1.872, C9 1.831, C10 1.838
C9: P8 1.831, H26 1.092, H27 1.090, H28 1.090
C10: P8 1.838, H29 1.090, H30 1.090, H31 1.090
O11: C3 1.446, C12 1.335
C12: O11 1.335, F13 1.323, F14 1.335, F15 1.343
F13: C12 1.323
F14: C12 1.335
F15: C12 1.343

Double bonds: C1=C2, C6=C7

C3 [C@@H]: H19, C4, O11 clockwise seen from C2
C5 [C@H]: H22, C6, P8 anticlockwise seen from C4

SMILES: C=C[C@@H](C[C@H](C=C)P(C)C)OC(F)(F)F